Enthalpies of homolysis of O=C(O)CC(=O)C=CCCc1ccccc1, computed (gas phase, 298.15 K, ±0.03 eV)

bond: radicals formed; enthalpy of homolysis (eV)
C-O: O=[C]CC(=O)C=CCCc1ccccc1 + [OH] (hydroxyl radical); 4.802
C-C: O=[C]O + [CH2]C(=O)C=CCCc1ccccc1; 3.821
C-C: [CH2]C(=O)O + O=[C]C=CCCc1ccccc1; 3.466
C-C: O=[C]CC(=O)O + [CH]=CCCc1ccccc1; 4.361
C-C: [CH]=CC(=O)CC(=O)O + [CH2]Cc1ccccc1; 4.551
C-C: [CH2]C=CC(=O)CC(=O)O + [CH2]c1ccccc1 (benzyl radical); 2.720
C-C: [CH2]CC=CC(=O)CC(=O)O + [c]1ccccc1 (phenyl radical); 4.549
O-H: [O]C(=O)CC(=O)C=CCCc1ccccc1 + [H] (hydrogen atom); 4.806
C-H: O=C(O)[CH]C(=O)C=CCCc1ccccc1 + [H] (hydrogen atom); 3.997
C-H: O=C(O)CC(=O)[C]=CCCc1ccccc1 + [H] (hydrogen atom); 4.692
C-H: O=C(O)CC(=O)C=[C]CCc1ccccc1 + [H] (hydrogen atom); 4.660
C-H: O=C(O)CC(=O)C=C[CH]Cc1ccccc1 + [H] (hydrogen atom); 3.713
C-H: O=C(O)CC(=O)C=CC[CH]c1ccccc1 + [H] (hydrogen atom); 3.931
C-H: O=C(O)CC(=O)C=CCCc1[c]cccc1 + [H] (hydrogen atom); 4.915
C-H: O=C(O)CC(=O)C=CCCc1c[c]ccc1 + [H] (hydrogen atom); 4.876
C-H: O=C(O)CC(=O)C=CCCc1cc[c]cc1 + [H] (hydrogen atom); 4.901